One bond to hydrogen stretched or pressed: computed positions (Å) and forces (eV/Å, ±0.009); atoms in the order of the SMILES, hydrogens last

molecule	bond	relaxed length (Å)	length (Å)	force on H, away from its neighbour (eV/Å)	energy above the relaxed shape (eV)
C[C@H](Br)CC(=O)O	C4–H13	1.091	1.003	3.670	0.146
C=C=CC(C)(C)C	C5–H11	1.091	1.418	-4.452	0.989
C=CCC=C=CCCF	C2–H12	1.085	1.411	-4.620	1.018
C=C[C@H](N/C=C/CC#N)C(=O)O	C1–H13	1.080	0.950	6.780	0.389
CO[C@](N)(C#N)CC(F)F	C1–H12	1.092	1.201	-2.601	0.158
COCNC(N)=S	N6–H15	1.003	0.924	4.805	0.175
C=C/C=N\Oc1ccccc1	C8–H17	1.082	1.298	-4.180	0.554
C=C/C=C(\O)C(=O)COC	C8–H17	1.093	0.961	6.272	0.362

C[C@H](Br)CC(=O)O

atom	x (Å)	y (Å)	z (Å)	Fx (eV/Å)	Fy (eV/Å)	Fz (eV/Å)
C1	0.607	0.538	-1.538	-0.004	-0.021	-0.011
C2	1.062	-0.023	-0.210	-0.018	0.038	-0.060
Br3	2.509	-1.309	-0.516	-0.015	-0.001	0.012
C4	-0.035	-0.735	0.557	-1.301	1.601	-2.775
C5	-1.076	0.227	1.064	-0.057	0.075	-0.039
O6	-0.965	1.425	1.111	-0.002	-0.018	0.001
O7	-2.172	-0.420	1.503	0.035	-0.031	-0.012
H8	0.213	-0.256	-2.171	0.007	0.020	0.010
H9	-0.173	1.279	-1.365	0.003	-0.004	0.003
H10	1.432	1.018	-2.058	0.007	0.004	-0.008
H11	1.512	0.748	0.408	-0.004	-0.002	0.000
H12	-0.517	-1.495	-0.058	-0.021	0.052	-0.054
H13	0.340	-1.209	1.358	1.390	-1.737	2.919
H14	-2.770	0.255	1.844	-0.019	0.023	0.012

C=C=CC(C)(C)C

atom	x (Å)	y (Å)	z (Å)	Fx (eV/Å)	Fy (eV/Å)	Fz (eV/Å)
C1	-1.218	2.653	1.145	-0.003	0.019	-0.014
C2	-0.347	1.703	0.916	-0.010	0.005	0.004
C3	0.518	0.752	0.683	-0.070	0.030	-0.012
C4	0.275	-0.470	-0.178	-0.017	-0.349	-0.219
C5	-1.130	-0.466	-0.763	-0.411	-2.863	-1.961
C6	0.470	-1.716	0.688	0.019	-0.008	0.033
C7	1.306	-0.474	-1.309	0.047	0.006	-0.009
H8	-1.279	3.520	0.501	-0.001	-0.003	0.004
H9	-1.895	2.598	1.986	-0.006	-0.003	0.009
H10	1.502	0.828	1.138	-0.006	-0.020	-0.015
H11	-1.325	-1.620	-1.563	0.586	3.633	2.505
H12	-1.882	-0.463	0.026	-0.065	-0.262	-0.137
H13	-1.294	0.415	-1.385	-0.033	-0.227	-0.199
H14	-0.263	-1.745	1.494	0.007	-0.001	-0.005
H15	1.466	-1.731	1.133	-0.004	0.015	0.004
H16	0.355	-2.617	0.085	-0.007	0.014	-0.014
H17	1.185	0.403	-1.945	-0.007	-0.008	0.000
H18	1.188	-1.367	-1.925	-0.015	0.011	0.017
H19	2.321	-0.468	-0.911	-0.004	0.010	0.009

C=CCC=C=CCCF

atom	x (Å)	y (Å)	z (Å)	Fx (eV/Å)	Fy (eV/Å)	Fz (eV/Å)
C1	-0.954	2.964	2.562	-0.212	-0.323	0.153
C2	-0.594	1.860	1.911	-1.584	-3.373	1.040
C3	0.388	1.826	0.779	-0.098	-0.403	0.003
C4	-0.259	1.365	-0.504	0.013	0.028	-0.005
C5	0.068	0.264	-1.131	-0.001	0.000	0.006
C6	0.394	-0.846	-1.743	0.020	-0.002	-0.007
C7	-0.241	-2.177	-1.449	-0.013	0.007	0.022
C8	0.753	-3.178	-0.908	0.019	0.009	0.029
F9	1.741	-3.415	-1.857	0.002	-0.002	-0.007
H10	-0.532	3.928	2.304	0.037	-0.057	-0.053
H11	-1.673	2.935	3.367	0.011	0.023	-0.007
H12	-1.172	0.624	2.270	1.887	4.043	-1.198
H13	0.809	2.823	0.639	-0.049	0.050	0.060
H14	1.211	1.150	1.018	-0.010	0.019	-0.002
H15	-1.050	1.989	-0.907	0.000	-0.007	0.003
H16	1.175	-0.825	-2.496	-0.010	0.000	0.003
H17	-0.684	-2.588	-2.357	-0.008	0.000	-0.013
H18	-1.039	-2.051	-0.715	0.006	-0.006	-0.005
H19	0.276	-4.132	-0.688	-0.003	0.001	-0.004
H20	1.247	-2.801	-0.012	-0.010	-0.006	-0.018

C=C[C@H](N/C=C/CC#N)C(=O)O

atom	x (Å)	y (Å)	z (Å)	Fx (eV/Å)	Fy (eV/Å)	Fz (eV/Å)
C1	1.575	-1.488	0.290	6.318	0.999	-1.375
C2	1.968	-0.531	-0.547	0.155	-0.007	-0.023
C3	1.017	0.397	-1.278	-0.007	-0.025	0.004
N4	-0.364	0.332	-0.887	0.002	-0.017	-0.004
C5	-0.724	0.686	0.396	0.007	-0.024	0.015
C6	-1.832	0.298	1.037	0.026	0.019	-0.016
C7	-2.179	0.817	2.402	-0.008	-0.006	0.017
C8	-2.251	-0.259	3.398	-0.002	-0.054	0.041
N9	-2.307	-1.122	4.166	0.002	0.052	-0.043
C10	1.097	0.063	-2.755	0.004	-0.013	0.001
O11	0.251	-0.527	-3.370	0.013	0.018	0.005
O12	2.263	0.467	-3.287	-0.017	-0.005	0.002
H13	0.658	-1.632	0.492	-6.545	-1.027	1.441
H14	2.300	-2.123	0.777	0.066	0.050	-0.046
H15	3.019	-0.377	-0.757	-0.010	0.017	-0.018
H16	1.378	1.422	-1.157	0.004	0.013	-0.002
H17	-0.889	-0.403	-1.336	0.005	0.010	0.007
H18	-0.032	1.371	0.874	-0.013	0.001	-0.001
H19	-2.516	-0.405	0.579	-0.008	-0.011	-0.003
H20	-1.431	1.536	2.735	0.000	0.006	-0.001
H21	-3.143	1.330	2.405	0.002	0.000	-0.001
H22	2.267	0.168	-4.205	0.001	0.001	-0.001

CO[C@](N)(C#N)CC(F)F

atom	x (Å)	y (Å)	z (Å)	Fx (eV/Å)	Fy (eV/Å)	Fz (eV/Å)
C1	0.880	-2.154	0.252	-1.871	-1.202	0.578
O2	0.442	-0.986	-0.435	0.011	-0.170	0.077
C3	-0.330	-0.101	0.334	-0.012	0.029	0.043
N4	0.405	0.354	1.493	-0.007	0.014	-0.010
C5	-1.556	-0.787	0.834	0.071	0.032	-0.044
N6	-2.515	-1.314	1.203	-0.074	-0.028	0.031
C7	-0.776	0.988	-0.653	-0.026	0.013	-0.007
C8	0.370	1.598	-1.416	0.003	0.001	-0.014
F9	-0.118	2.531	-2.271	-0.002	0.003	0.004
F10	1.219	2.253	-0.566	0.003	0.008	0.004
H11	1.466	-1.889	1.129	-0.101	-0.040	0.029
H12	-0.060	-2.826	0.580	2.055	1.437	-0.693
H13	1.489	-2.702	-0.457	-0.081	-0.056	-0.002
H14	1.011	1.125	1.249	-0.006	-0.009	0.003
H15	-0.213	0.643	2.238	0.010	-0.010	-0.006
H16	-1.304	1.778	-0.121	0.006	-0.018	-0.004
H17	-1.453	0.548	-1.385	0.009	0.003	0.012
H18	0.957	0.881	-1.981	0.009	-0.006	-0.002

COCNC(N)=S

atom	x (Å)	y (Å)	z (Å)	Fx (eV/Å)	Fy (eV/Å)	Fz (eV/Å)
C1	-0.697	0.501	1.874	0.005	0.008	0.026
O2	-0.055	-0.601	1.256	0.014	-0.004	-0.015
C3	1.037	-0.215	0.457	0.022	-0.022	0.028
N4	0.654	0.557	-0.693	-0.016	0.006	-0.018
C5	-0.031	0.048	-1.752	0.079	0.023	0.071
N6	-0.552	-1.185	-1.545	2.676	1.668	3.444
S7	-0.183	0.877	-3.181	-0.008	-0.012	0.011
H8	-1.115	1.183	1.133	-0.008	0.004	-0.012
H9	-1.495	0.096	2.488	0.002	0.004	-0.002
H10	0.007	1.046	2.509	-0.010	-0.006	-0.004
H11	1.508	-1.149	0.154	-0.007	0.017	0.000
H12	1.745	0.387	1.032	-0.010	-0.007	-0.009
H13	1.055	1.465	-0.849	-0.001	0.004	-0.006
H14	-0.745	-1.481	-0.602	0.044	0.021	0.012
H15	-1.090	-1.503	-2.225	-2.782	-1.706	-3.527

C=C/C=N\Oc1ccccc1

atom	x (Å)	y (Å)	z (Å)	Fx (eV/Å)	Fy (eV/Å)	Fz (eV/Å)
C1	4.037	-1.791	0.926	0.008	0.006	0.006
C2	2.881	-1.162	0.683	-0.030	-0.014	-0.005
C3	1.729	-1.890	0.177	0.023	0.006	0.008
N4	0.563	-1.431	-0.101	0.009	-0.010	-0.002
O5	0.498	-0.058	0.146	-0.030	-0.002	-0.007
C6	-0.739	0.476	-0.141	0.023	0.082	0.009
C7	-1.818	-0.254	-0.617	-0.183	-0.187	-0.081
C8	-3.016	0.412	-0.864	-2.912	-1.932	-1.281
C9	-3.137	1.777	-0.644	-0.244	-0.057	-0.088
C10	-2.041	2.491	-0.168	0.041	-0.040	0.002
C11	-0.840	1.845	0.085	0.012	-0.003	0.018
H12	4.143	-2.853	0.750	0.000	0.005	0.000
H13	4.897	-1.259	1.304	-0.001	-0.006	-0.004
H14	2.774	-0.103	0.858	0.001	-0.003	-0.003
H15	1.824	-2.954	-0.001	-0.003	0.004	-0.001
H16	-1.723	-1.313	-0.786	0.015	-0.002	0.002
H17	-4.030	-0.265	-1.309	3.267	2.178	1.434
H18	-4.073	2.282	-0.840	0.026	-0.006	0.006
H19	-2.119	3.555	0.008	-0.018	-0.016	-0.005
H20	0.021	2.383	0.457	-0.004	-0.004	-0.009

C=C/C=C(\O)C(=O)COC

atom	x (Å)	y (Å)	z (Å)	Fx (eV/Å)	Fy (eV/Å)	Fz (eV/Å)
C1	0.451	-1.876	-2.915	0.002	-0.014	-0.035
C2	0.286	-0.621	-2.473	-0.002	0.011	0.022
C3	0.405	-0.265	-1.077	-0.007	0.008	-0.011
C4	0.235	0.992	-0.616	0.005	0.019	0.015
O5	-0.072	2.020	-1.439	-0.001	0.002	-0.008
C6	0.392	1.389	0.795	0.014	-0.067	-0.162
O7	0.280	2.575	1.072	0.006	-0.020	0.041
C8	0.729	0.383	1.888	0.655	-2.797	-5.223
O9	-0.044	-0.790	1.873	-0.075	-0.156	-0.055
C10	-1.405	-0.527	2.163	0.026	0.007	0.025
H11	0.685	-2.683	-2.234	-0.002	-0.002	0.004
H12	0.355	-2.118	-3.964	0.004	0.002	0.017
H13	0.052	0.175	-3.166	0.002	0.000	-0.004
H14	0.622	-1.039	-0.355	-0.002	-0.002	0.004
H15	-0.083	2.806	-0.870	-0.002	0.002	-0.001
H16	1.768	0.076	1.767	0.015	-0.025	-0.086
H17	0.639	0.854	2.721	-0.618	3.026	5.459
H18	-1.504	-0.029	3.132	-0.024	-0.007	-0.010
H19	-1.913	-1.485	2.193	0.005	0.015	0.006
H20	-1.864	0.098	1.393	0.001	-0.002	0.001